## Conformers (calculated, gas phase, atoms numbered as in the SMILES, hydrogens last, machine-learned potential, ±0.4 kJ/mol)

### N#Cc1ccc(/C=C/C=C\C=C/CCl)cc1

conformer  shape                                                                             ΔE (kJ/mol)
1          C5-C6-C7-C8 2°; C7-C8-C9-C10 180°; C9-C10-C11-C12 179°; C11-C12-C13-Cl14 105°     0.00
2          C5-C6-C7-C8 6°; C7-C8-C9-C10 -179°; C9-C10-C11-C12 177°; C11-C12-C13-Cl14 116°    0.06
3          C5-C6-C7-C8 -175°; C7-C8-C9-C10 177°; C9-C10-C11-C12 -56°; C11-C12-C13-Cl14 122°  2.05
4          C5-C6-C7-C8 -168°; C7-C8-C9-C10 -175°; C9-C10-C11-C12 52°; C11-C12-C13-Cl14 128°  7.12

### N#Cc1ccc(/C=C/C=C\C=C/CO)cc1

conformer  shape                                                                                                  ΔE (kJ/mol)
1          C5-C6-C7-C8 -3°; C7-C8-C9-C10 179°; C9-C10-C11-C12 179°; C11-C12-C13-O14 121°; C12-C13-O14-H27 -56°    0.00
2          C5-C6-C7-C8 0°; C7-C8-C9-C10 180°; C9-C10-C11-C12 177°; C11-C12-C13-O14 60°; C12-C13-O14-H27 49°       3.51
3          C5-C6-C7-C8 7°; C7-C8-C9-C10 -179°; C9-C10-C11-C12 177°; C11-C12-C13-O14 154°; C12-C13-O14-H27 178°    3.91
4          C5-C6-C7-C8 -176°; C7-C8-C9-C10 -175°; C9-C10-C11-C12 50°; C11-C12-C13-O14 132°; C12-C13-O14-H27 -61°  6.59

### N#Cc1ccc(/C=C/C=C/C=C/N)cc1

conformer  shape                                                                            ΔE (kJ/mol)
1          C5-C6-C7-C8 -3°; C7-C8-C9-C10 -180°; C9-C10-C11-C12 -180°; C11-C12-N13-H24 154°  0.00
2          C5-C6-C7-C8 11°; C7-C8-C9-C10 24°; C9-C10-C11-C12 -179°; C11-C12-N13-H24 -154°   14.26
3          C5-C6-C7-C8 11°; C7-C8-C9-C10 27°; C9-C10-C11-C12 28°; C11-C12-N13-H24 -15°      26.19

### N#Cc1ccc(/C=C/C=C\C=C/N)cc1

conformer  shape                                                                           ΔE (kJ/mol)
1          C5-C6-C7-C8 -5°; C7-C8-C9-C10 179°; C9-C10-C11-C12 -180°; C11-C12-N13-H24 157°  0.00
2          C5-C6-C7-C8 -13°; C7-C8-C9-C10 -177°; C9-C10-C11-C12 47°; C11-C12-N13-H24 17°   2.29
3          C5-C6-C7-C8 7°; C7-C8-C9-C10 -172°; C9-C10-C11-C12 50°; C11-C12-N13-H24 -160°   7.15

### N#Cc1ccc(/C=C/C=C\C=C\N)cc1

conformer  shape                                                                          ΔE (kJ/mol)
1          C5-C6-C7-C8 6°; C7-C8-C9-C10 -180°; C9-C10-C11-C12 180°; C11-C12-N13-H24 18°   0.00
2          C5-C6-C7-C8 6°; C7-C8-C9-C10 -173°; C9-C10-C11-C12 38°; C11-C12-N13-H24 -149°  12.35
3          C5-C6-C7-C8 16°; C7-C8-C9-C10 35°; C9-C10-C11-C12 -178°; C11-C12-N13-H24 154°  13.95

### NC(=O)/C=C/C=C\C=C/Br

conformer  shape                                                                      ΔE (kJ/mol)
1          H11-N1-C2-O3 178°; N1-C2-C4-C5 -180°; C4-C5-C6-C7 -179°; C6-C7-C8-C9 180°  0.00
2          H11-N1-C2-O3 156°; N1-C2-C4-C5 -23°; C4-C5-C6-C7 178°; C6-C7-C8-C9 178°    8.00
3          H11-N1-C2-O3 -8°; N1-C2-C4-C5 -178°; C4-C5-C6-C7 40°; C6-C7-C8-C9 -173°    13.64
4          H11-N1-C2-O3 7°; N1-C2-C4-C5 177°; C4-C5-C6-C7 176°; C6-C7-C8-C9 -57°      18.16
5          H11-N1-C2-O3 -9°; N1-C2-C4-C5 23°; C4-C5-C6-C7 174°; C6-C7-C8-C9 -55°      18.31